Computed positions (Å) and forces (eV/Å, ±0.009), a distorted molecule. Atoms in the order of the SMILES, hydrogens last

## O=C(O)C/C=C/C=C/C=C\c1ccc(Cl)cc1

Energy above the relaxed shape: 8.093 eV

atom x y z Fx Fy Fz
O1 2.347 3.620 4.461 -1.290 -4.504 0.002
C2 1.862 2.490 4.743 -1.728 3.211 2.789
O3 2.053 2.014 6.086 -1.384 -1.255 -3.558
C4 0.577 1.718 4.227 5.319 0.538 -1.665
C5 0.424 2.037 2.824 -1.741 8.625 4.300
C6 0.263 1.178 1.951 -1.245 0.598 -9.221
C7 -0.001 1.607 0.443 -1.905 -1.683 0.516
C8 -0.314 0.618 -0.545 2.076 2.594 2.330
C9 -0.513 1.115 -1.928 0.755 1.550 1.375
C10 -0.710 0.324 -2.962 0.385 -3.014 -0.925
C11 -0.686 -1.233 -3.025 -4.840 4.313 6.616
C12 -1.430 -1.805 -1.889 12.760 -15.526 -15.221
C13 -1.314 -3.414 -1.761 3.356 7.082 -6.050
C14 -0.659 -4.010 -2.860 0.857 1.232 -1.480
Cl15 -0.647 -5.781 -3.122 -0.017 1.140 0.488
C16 0.022 -3.232 -3.986 -4.422 1.075 5.782
C17 -0.160 -1.863 -4.056 2.864 -1.810 -1.466
H18 2.684 2.646 6.263 2.559 2.088 1.924
H19 0.879 0.707 4.324 -0.323 -1.196 0.510
H20 -0.224 2.010 4.770 -2.204 0.781 2.129
H21 0.085 3.293 2.736 1.528 -3.717 -0.470
H22 0.249 0.208 2.177 0.318 -3.905 0.554
H23 -0.282 2.737 0.275 0.938 -2.354 0.240
H24 -0.085 -0.469 -0.245 -0.627 1.793 -0.911
H25 -0.328 2.262 -2.189 -0.713 -2.548 1.081
H26 -0.744 0.804 -3.883 -0.099 0.603 -1.759
H27 -1.852 -1.333 -1.355 -9.842 10.810 12.607
H28 -2.000 -3.782 -1.193 -3.469 -3.014 3.684
H29 0.477 -3.729 -4.686 2.435 -2.862 -3.633
H30 0.411 -1.203 -4.710 -0.299 -0.645 -0.567